# Enthalpies of isomers, computed (gas phase, 298.15 K)

## C8H10N2O3 (±0.02 eV)

| isomer | enthalpy above the lowest of these (eV) |
| --- | --- |
| O=C(O)Cc1nccc(CCO)n1 | 0.000 |
| COCc1ccnc(C(=O)OC)n1 | 1.282 |

## C5H12N2O4 (±0.02 eV)

| isomer | enthalpy above the lowest of these (eV) |
| --- | --- |
| CO[C@@](O)(C[N+](=O)[O-])N(C)C | 0.000 |
| CN(C)COCOC[N+](=O)[O-] | 0.594 |

## C14H14N2 (±0.03 eV)

| isomer | enthalpy above the lowest of these (eV) |
| --- | --- |
| N#Cc1ccc([C@@H](C#N)CC2CCC2)cc1 | 0.432 |
| C(/Cc1ccccc1)=N\Cc1ccncc1 | 0.000 |

## C10H13BClNO2 (±0.011 eV)

| isomer | enthalpy above the lowest of these (eV) |
| --- | --- |
| CN(/C=C/B(O)O)Cc1ccc(Cl)cc1 | 0.000 |
| CN(/C=C\B(O)O)Cc1ccc(Cl)cc1 | 0.224 |

## C13H11N7OS (±0.014 eV)

| isomer | enthalpy above the lowest of these (eV) |
| --- | --- |
| NC(=O)/C(=N\CNc1nnsn1)c1ccc2ncccc2c1 | 0.000 |
| NC(=O)/C(=N/CNc1nnsn1)c1ccc2ncccc2c1 | 0.069 |

## C6H13NO (±0.008 eV)

| isomer | enthalpy above the lowest of these (eV) |
| --- | --- |
| CC[C@@H]1N[C@H]1CCO | 0.000 |
| CC[C@@H]1N[C@@H]1CCO | 0.036 |